Computed enthalpies of homolysis (isolated molecules, 298.15 K, machine-learned potential, ±0.02 eV):

C(=CC1CO1)C1CC1

bond	radicals formed	enthalpy of homolysis (eV)
C-H	C(=CC1CC1)[C]1CO1 + hydrogen atom ([H])	4.003
C-H	C(=CC1CO1)[C]1CC1 + hydrogen atom ([H])	4.108
C-H	[CH]1OC1C=CC1CC1 + hydrogen atom ([H])	4.470
C-H	[C](=CC1CO1)C1CC1 + hydrogen atom ([H])	4.643
C-C	[CH]=CC1CC1 + [CH]1CO1	4.663
C-H	[CH]1CC1C=CC1CO1 + hydrogen atom ([H])	4.718
C-H	[C](=CC1CC1)C1CO1 + hydrogen atom ([H])	4.748
C-C	[CH]=CC1CO1 + [CH]1CC1	4.831

C=C(C)C1CC1C=CCC(C)=O

bond	radicals formed	enthalpy of homolysis (eV)
C-C	[CH2]C=CC1CC1C(=C)C + acetyl radical (C[C]=O)	2.938
C-H	C=C(C)C1CC1C=C[CH]C(C)=O + hydrogen atom ([H])	3.402
C-C	C=C(C)C1CC1C=CC[C]=O + methyl radical ([CH3])	3.655
C-H	[CH2]C(=C)C1CC1C=CCC(C)=O + hydrogen atom ([H])	3.868
C-H	C=C(C)C1C[C]1C=CCC(C)=O + hydrogen atom ([H])	4.103
C-C	[CH]=CC1CC1C(=C)C + [CH2]C(C)=O	4.148
C-H	[CH2]C(=O)CC=CC1CC1C(=C)C + hydrogen atom ([H])	4.166
C-H	C=C(C)[C]1CC1C=CCC(C)=O + hydrogen atom ([H])	4.176
C-C	C=[C]C1CC1C=CCC(C)=O + methyl radical ([CH3])	4.290
C-H	C=C(C)C1CC1[C]=CCC(C)=O + hydrogen atom ([H])	4.693
C-H	C=C(C)C1[CH]C1C=CCC(C)=O + hydrogen atom ([H])	4.701
C-C	C=[C]C + CC(=O)CC=CC1[CH]C1	4.718
C-H	C=C(C)C1CC1C=[C]CC(C)=O + hydrogen atom ([H])	4.748
C-C	C=C(C)C1[CH]C1 + [CH]=CCC(C)=O	4.846
C-H	[CH]=C(C)C1CC1C=CCC(C)=O + hydrogen atom ([H])	4.865